Computed effects of one substituent (gas phase, 298.15 K, ±2 kJ/mol)

**Bond dissociation enthalpy**

substituent: molecule, product, bond dissociation enthalpy (kJ/mol)
- acetyl: CC(=O)N1CCC(C2CC2)CC1=O, CC(=O)N1C[CH]C(C2CC2)CC1=O + [H], 413.9
- tert-butyl: CC(C)(C)N1CCC(C2CC2)CC1=O, CC(C)(C)N1C[CH]C(C2CC2)CC1=O + [H], 416.1
- vinyl: C=CN1CCC(C2CC2)CC1=O, C=CN1C[CH]C(C2CC2)CC1=O + [H], 417.0
- carboxy: O=C(O)N1CCC(C2CC2)CC1=O, O=C(O)N1C[CH]C(C2CC2)CC1=O + [H], 417.2
- formyl: O=CN1CCC(C2CC2)CC1=O, O=CN1C[CH]C(C2CC2)CC1=O + [H], 417.9
- ethynyl: C#CN1CCC(C2CC2)CC1=O, C#CN1C[CH]C(C2CC2)CC1=O + [H], 418.4
- acetamido: CC(=O)NN1CCC(C2CC2)CC1=O, CC(=O)NN1C[CH]C(C2CC2)CC1=O + [H], 418.8
- mercapto: O=C1CC(C2CC2)CCN1S, O=C1CC(C2CC2)[CH]CN1S + [H], 418.9
- cyano: N#CN1CCC(C2CC2)CC1=O, N#CN1C[CH]C(C2CC2)CC1=O + [H], 419.5
- hydroxy: O=C1CC(C2CC2)CCN1O, O=C1CC(C2CC2)[CH]CN1O + [H], 419.8
- H: O=C1CC(C2CC2)CCN1, O=C1CC(C2CC2)[CH]CN1 + [H], 421.8
- fluoro: O=C1CC(C2CC2)CCN1F, O=C1CC(C2CC2)[CH]CN1F + [H], 422.2

- amino: Nc1ccc2cccc(C=O)c2c1, Nc1ccc2cc[c]c(C=O)c2c1 + [H], 472.9
- methyl: Cc1ccc2cccc(C=O)c2c1, Cc1ccc2cc[c]c(C=O)c2c1 + [H], 473.4
- methylthio: CSc1ccc2cccc(C=O)c2c1, CSc1ccc2cc[c]c(C=O)c2c1 + [H], 473.5
- aminomethyl: NCc1ccc2cccc(C=O)c2c1, NCc1ccc2cc[c]c(C=O)c2c1 + [H], 473.6
- vinyl: C=Cc1ccc2cccc(C=O)c2c1, C=Cc1ccc2cc[c]c(C=O)c2c1 + [H], 473.7
- acetoxy: CC(=O)Oc1ccc2cccc(C=O)c2c1, CC(=O)Oc1ccc2cc[c]c(C=O)c2c1 + [H], 474.2
- fluoro: O=Cc1cccc2ccc(F)cc12, O=Cc1[c]ccc2ccc(F)cc12 + [H], 474.2
- acetyl: CC(=O)c1ccc2cccc(C=O)c2c1, CC(=O)c1ccc2cc[c]c(C=O)c2c1 + [H], 474.5
- trifluoromethyl: O=Cc1cccc2ccc(C(F)(F)F)cc12, O=Cc1[c]ccc2ccc(C(F)(F)F)cc12 + [H], 474.8
- methylsulfonyl: CS(=O)(=O)c1ccc2cccc(C=O)c2c1, CS(=O)(=O)c1ccc2cc[c]c(C=O)c2c1 + [H], 475.0
- cyano: N#Cc1ccc2cccc(C=O)c2c1, N#Cc1ccc2cc[c]c(C=O)c2c1 + [H], 475.1
- nitro: O=Cc1cccc2ccc([N+](=O)[O-])cc12, O=Cc1[c]ccc2ccc([N+](=O)[O-])cc12 + [H], 475.3

**Hydrogenation of the C=O bond with [H][H]**

substituent: molecule, product, reaction enthalpy (kJ/mol)
- nitro: C#CC(=O)C[N+](=O)[O-], C#CC(O)C[N+](=O)[O-], -88.5
- fluoro: C#CC(=O)CF, C#CC(O)CF, -81.0
- methoxymethyl: C#CC(=O)CCOC, C#CC(O)CCOC, -73.8
- vinyl: C#CC(=O)CC=C, C#CC(O)CC=C, -70.5
- isopropenyl: C#CC(=O)CC(=C)C, C#CC(O)CC(=C)C, -67.6
- cyclopropyl: C#CC(=O)CC1CC1, C#CC(O)CC1CC1, -67.0
- carboxymethyl: C#CC(=O)CCC(=O)O, C#CC(O)CCC(=O)O, -64.3
- H: C#CC(C)=O, C#CC(C)O, -64.2